## Tautomeric equilibria (calculated, gas phase, 298.15 K, ±1.5 kJ/mol)

tautomer A	tautomer B	ΔH (A to B) (kJ/mol)	ΔG (A to B) (kJ/mol)
CCC(C)N=C(C)O	CCC(C)NC(C)=O	-52.0	-53.7
C=C(O)NC(C)CC	CCC(C)NC(C)=O	-103.5	-107.1
CCC(C)=[N+]([O-])O	CCC(C)[N+](=O)[O-]	-50.7	-47.1
C#CC(C)CC=[N+]([O-])O	C#CC(C)CC[N+](=O)[O-]	-48.5	-47.0